**Computed acidities (isolated molecules, 298.15 K, from a machine-learned potential, ±0.5 kcal/mol)**

**C=CCC(C)CC=O**

ion formed	atom	deprotonation enthalpy (kcal/mol)
C=CCC(C)[CH-]C=O	C	360.8

**CSc1ccnc(N)c1**

ion formed	atom	deprotonation enthalpy (kcal/mol)
CSc1ccnc([NH-])c1	N	359.2

**C#CCC(Cl)CCS**

ion formed	atom	deprotonation enthalpy (kcal/mol)
C#CCC(Cl)CC[S-]	S	344.9
[C-]#CCC(Cl)CCS	C	368.3

**OB(O)c1ncns1**

ion formed	atom	deprotonation enthalpy (kcal/mol)
[O-]B(O)c1ncns1	O	338.4

**COC(=O)C=CCOO**

ion formed	atom	deprotonation enthalpy (kcal/mol)
COC(=O)C=CCO[O-]	O	361.8

**O=S(=O)(O)OCCl**

ion formed	atom	deprotonation enthalpy (kcal/mol)
O=S(=O)([O-])OCCl	O	305.9